## Bond lengths and angles of N#CC[N@@]1C[C@@H]1Br, computed (isolated molecules, atoms numbered as in the SMILES, hydrogens last)

bond: length (Å)
N1#C2: 1.156
C2-C3: 1.474
C3-N4: 1.455
N4-C5: 1.466
C5-C6: 1.476
C6-Br7: 1.907
C6-N4: 1.434

angle: value (degrees)
N1-C2-C3: 176.4
C2-C3-N4: 114.7
C3-N4-C5: 119.2
C3-N4-C6: 117.9
C5-N4-C6: 61.2
N4-C5-C6: 58.3
C5-C6-Br7: 121.8
C5-C6-N4: 60.5
Br7-C6-N4: 117.0